**Geometry and vibrations (computed, gas phase, Å, at the energy minimum)**

Fc1ccc(-c2cncs2)cc1, C9H6FNS:

Harmonic vibrations (cm^-1): 43, 75, 115, 206, 284, 333, 378, 420, 434, 508, 554, 579, 615, 642, 669, 728, 769, 805, 828, 832, 851, 881, 885, 958, 976, 987, 1034, 1115, 1145, 1180, 1246, 1270, 1282, 1306, 1326, 1345, 1434, 1449, 1532, 1576, 1636, 1660, 3189, 3196, 3218, 3219, 3224, 3232
Zero-point energy: 3.482 eV
Entropy at 298.15 K (vibrations below 60 cm^-1 counted as 60): 405.4 J/(mol K)
Rotational constants (GHz): 2.830, 0.415, 0.369

18
Fc1ccc(-c2cncs2)cc1 C9H6FNS
H 1.048 3.086 -1.208
H -1.450 2.392 2.180
H -1.325 -0.057 1.780
S -1.257 -2.416 0.185
C -0.075 0.119 0.041
F -0.263 4.166 0.732
C 0.014 -1.322 -0.205
C -0.202 2.845 0.507
C -0.301 -3.719 -0.404
H 1.144 0.641 -1.649
H -0.673 -4.731 -0.383
C 0.592 1.016 -0.798
C 0.539 2.384 -0.566
H 1.986 -1.599 -1.066
C 1.050 -2.033 -0.750
C -0.885 1.990 1.352
C -0.813 0.624 1.114
N 0.870 -3.387 -0.863

N#CCc1cncs1, C5H4N2S:

Harmonic vibrations (cm^-1): 36, 100, 253, 284, 350, 433, 503, 609, 645, 693, 769, 818, 876, 886, 935, 943, 1141, 1185, 1233, 1275, 1329, 1361, 1454, 1470, 1567, 2300, 3062, 3110, 3221, 3234
Zero-point energy: 2.237 eV
Entropy at 298.15 K (vibrations below 60 cm^-1 counted as 60): 355.9 J/(mol K)
Rotational constants (GHz): 4.124, 1.197, 1.019

12
N#CCc1cncs1 C5H4N2S
N -0.401 -1.091 -1.999
C -0.233 0.106 -1.350
H -0.428 1.027 -1.878
C 0.454 1.178 0.876
C 0.176 0.034 -0.052
H 0.251 2.111 0.352
H 1.502 1.197 1.177
C -0.122 -2.072 -1.193
H -0.184 -3.112 -1.470
S 0.358 -1.614 0.395
C -0.366 1.139 2.090
N -1.006 1.096 3.052

Nc1ccc(-c2cncs2)cc1, C9H8N2S:

Harmonic vibrations (cm^-1): 44, 74, 114, 198, 286, 289, 323, 366, 414, 419, 506, 551, 582, 615, 615, 648, 674, 734, 768, 800, 828, 835, 845, 875, 884, 954, 971, 985, 1035, 1091, 1143, 1148, 1202, 1245, 1281, 1312, 1313, 1346, 1358, 1440, 1468, 1534, 1580, 1626, 1657, 1675, 3171, 3174, 3187, 3194, 3224, 3231, 3570, 3674
Zero-point energy: 4.158 eV
Entropy at 298.15 K (vibrations below 60 cm^-1 counted as 60): 414.3 J/(mol K)
Rotational constants (GHz): 2.818, 0.425, 0.376

20
Nc1ccc(-c2cncs2)cc1 C9H8N2S
C -0.177 -0.101 0.300
C 1.535 0.938 -1.066
H 0.678 1.013 -4.217
C 0.833 0.623 -2.231
C -1.974 -1.087 3.584
H 2.476 1.468 -1.137
H 1.105 -0.815 2.806
C 0.028 -0.799 2.749
C -0.382 -0.056 -2.115
H -0.935 -0.318 -3.008
N 1.362 0.924 -3.485
C 1.034 0.587 0.177
S -2.361 -0.626 1.972
N -0.704 -1.134 3.859
H 2.012 1.692 -3.491
C -0.679 -0.490 1.618
H -1.808 -0.955 -0.807
H 1.582 0.865 1.067
H -2.752 -1.316 4.295
C -0.874 -0.412 -0.870

O=C(O)Cc1cncs1, C5H5NO2S:

Harmonic vibrations (cm^-1): 23, 44, 122, 260, 287, 357, 486, 526, 598, 614, 654, 677, 720, 779, 815, 873, 889, 901, 958, 1143, 1152, 1201, 1234, 1273, 1309, 1347, 1414, 1454, 1460, 1568, 1825, 3041, 3112, 3217, 3230, 3770
Zero-point energy: 2.686 eV
Entropy at 298.15 K (vibrations below 60 cm^-1 counted as 60): 380.0 J/(mol K)
Rotational constants (GHz): 3.634, 0.874, 0.745

14
O=C(O)Cc1cncs1 C5H5NO2S
C -1.289 1.380 0.580
H -2.804 2.386 1.000
C -0.621 0.721 -0.601
H 3.211 -1.949 0.972
O -0.849 1.446 1.696
C 0.416 -0.290 -0.248
O -2.456 1.945 0.215
N 1.592 -2.295 -0.321
H -0.194 1.533 -1.196
H -1.386 0.258 -1.222
H -0.185 -1.995 -1.437
C 2.315 -1.584 0.494
S 1.735 0.002 0.813
C 0.517 -1.557 -0.744